**Tautomeric equilibria, computed (gas phase, 298.15 K, ±0.3 to 0.7 kcal/mol)**

| tautomer A | tautomer B | ΔH (A to B) (kcal/mol) | ΔG (A to B) (kcal/mol) | B at equilibrium (%) |
| --- | --- | --- | --- | --- |
| CC(CS)C(=O)O | CC(CS)=C(O)O | 22.7 | 22.2 | <1 |
| N#CCC(=O)Oc1ccccc1 | N#CC=C(O)Oc1ccccc1 | 14.0 | 14.5 | <1 |
| O=CCNC(=O)C(Cl)CCO | OC=CN=C(O)C(Cl)CCO | 18.6 | 19.7 | <1 |
| O=CCNC(=O)C(Cl)CCO | O=C(NC=CO)C(Cl)CCO | 5.7 | 6.5 | <1 |
| O=CCNC(=O)C(Cl)CCO | OC=CNC(O)=C(Cl)CCO | 27.2 | 26.5 | <1 |
| O=CCNC(=O)C(Cl)CCO | O=CCN=C(O)C(Cl)CCO | 15.5 | 17.3 | <1 |
| C=Cc1ccnc(OC(C)=O)n1 | C=Cc1ccnc(OC(=C)O)n1 | 22.0 | 23.1 | <1 |
| C#CCC(=O)C=CCC#N | C#CC=C(O)C=CCC#N | 0.0 | 0.5 | 32 |
| C#CCC(=O)C=CCC#N | C#CCC(O)=CC=CC#N | 3.7 | 4.1 | <1 |
| C#CCC(=O)C=CCC#N | C#CC=C(O)CC=CC#N | 3.1 | 3.4 | <1 |
| C#CCC(=O)C=CCC#N | C#CCC(=O)CC=CC#N | -0.7 | -0.8 | 78 |
| CC(C)c1ccc(C(N)=O)nc1 | CC(C)=c1ccc(=C(N)O)nc1 | 35.3 | 34.5 | <1 |
| CC(C)c1ccc(C(N)=O)nc1 | CC(C)=C1C=CC(C(=N)O)N=C1 | 41.5 | 41.0 | <1 |
| CC(C)c1ccc(C(N)=O)nc1 | CC(C)c1ccc(C(=N)O)nc1 | 11.5 | 12.2 | <1 |
| CC(C)c1ccc(C(N)=O)nc1 | CC(C)=C1C=CC(C(N)=O)N=C1 | 28.6 | 27.6 | <1 |
| COC(=O)C(N)SC | COC(O)=C(N)SC | 22.9 | 22.5 | <1 |
| COC(=O)C(N)SC | COC(O)C(=N)SC | 17.6 | 17.8 | <1 |
| CC(=O)Oc1ccc2ccc(N(C)C)nc2c1 | C=C(O)Oc1ccc2ccc(N(C)C)nc2c1 | 24.2 | 24.8 | <1 |
| C=CC=C(C=O)CC(=O)O | C=CC=C(C=O)C=C(O)O | 16.5 | 16.6 | <1 |
| C=CC=C(C=O)CC(=O)O | CC=CC(C=O)=CC(=O)O | 2.0 | 0.8 | 22 |
| O=C(O)C1CCN(Cl)C1 | OC(O)=C1CCN(Cl)C1 | 24.8 | 24.1 | <1 |
| CCC1CCCC(C(N)=O)O1 | CCC1CCCC(C(=N)O)O1 | 13.5 | 13.8 | <1 |
| CCC1CCCC(C(N)=O)O1 | CCC1CCCC(=C(N)O)O1 | 25.7 | 25.8 | <1 |
| N#Cc1nc2ccc(CO)cc2[nH]1 | N#Cc1nc2cc(CO)ccc2[nH]1 | 0.0 | 0.1 | 46 |